## Conformers of CN(C)[C@@H]1C[C@H](C(=O)O)OC1=O, calculated (isolated molecules, atoms numbered as in the SMILES, hydrogens last, ±0.1 kcal/mol)

conformer  shape                                                                                relative energy (kcal/mol)
1          C1-N2-C4-C5 169°; C5-C6-C7-O8 122°; C6-C7-O9-H23 9°; hydrogen bond O9-H···N2 1.74 Å  0.00
2          C1-N2-C4-C5 173°; C5-C6-C7-O8 47°; C6-C7-O9-H23 -179°                                1.02
3          C1-N2-C4-C5 -175°; C5-C6-C7-O8 66°; C6-C7-O9-H23 -2°                                 1.81
4          C1-N2-C4-C5 72°; C5-C6-C7-O8 94°; C6-C7-O9-H23 178°                                  1.90
5          C1-N2-C4-C5 72°; C5-C6-C7-O8 -92°; C6-C7-O9-H23 -176°                                1.96